Computed reaction enthalpies from bond strengths (gas phase, 298.15 K, bond dissociation enthalpies in kJ/mol, machine-learned potential, ±2 kJ/mol)

C#Cc1cccc2cc(C=C)[nH]c12 + Cl → C#CCl + C=Cc1cc2ccccc2[nH]1
Broken: C-C in C#Cc1cccc2cc(C=C)[nH]c12 596.5, Cl-H in Cl 431.1
Formed: C-Cl in C#CCl 458.6, C-H in C=Cc1cc2ccccc2[nH]1 475.0
ΔH = 1027.6 - 933.6 = 94.0 kJ/mol

SC1NC1C1CC1 + CCl → C + SC1NC1(Cl)C1CC1
Broken: H-C in SC1NC1C1CC1 429.8, C-Cl in CCl 349.7
Formed: H-C in C 438.0, C-Cl in SC1NC1(Cl)C1CC1 364.3
ΔH = 779.5 - 802.3 = -22.8 kJ/mol